**Conformers, computed (gas phase, atoms numbered as in the SMILES, hydrogens last, from a machine-learned potential, ±0.4 kJ/mol)**

**C=CCNC(=O)NCCO**

{"conformer": "1", "shape": "C1-C2-C3-N4 128°; C2-C3-N4-C5 -79°; C3-N4-C5-O6 -161°; N4-C5-N7-C8 179°; C5-N7-C8-C9 -74°; hydrogen bond O10-H···O6 1.86 Å", "relative_energy_kj_per_mol": 0.0}
{"conformer": "2", "shape": "C1-C2-C3-N4 -120°; C2-C3-N4-C5 -158°; C3-N4-C5-O6 7°; N4-C5-N7-C8 -179°; C5-N7-C8-C9 71°; hydrogen bond O10-H···O6 1.86 Å", "relative_energy_kj_per_mol": 1.3}
{"conformer": "3", "shape": "C1-C2-C3-N4 -6°; C2-C3-N4-C5 86°; C3-N4-C5-O6 14°; N4-C5-N7-C8 -167°; C5-N7-C8-C9 79°", "relative_energy_kj_per_mol": 3.3}
{"conformer": "4", "shape": "C1-C2-C3-N4 -9°; C2-C3-N4-C5 154°; C3-N4-C5-O6 -12°; N4-C5-N7-C8 167°; C5-N7-C8-C9 -81°", "relative_energy_kj_per_mol": 5.5}
{"conformer": "5", "shape": "C1-C2-C3-N4 -121°; C2-C3-N4-C5 -159°; C3-N4-C5-O6 12°; N4-C5-N7-C8 -167°; C5-N7-C8-C9 -166°", "relative_energy_kj_per_mol": 6.3}

**C=CCNC(=O)NCCc1ccccc1**

{"conformer": "1", "shape": "C1-C2-C3-N4 6°; C2-C3-N4-C5 -85°; C3-N4-C5-O6 -14°; N4-C5-N7-C8 166°; C5-N7-C8-C9 -71°", "relative_energy_kj_per_mol": 0.0}
{"conformer": "2", "shape": "C1-C2-C3-N4 127°; C2-C3-N4-C5 -81°; C3-N4-C5-O6 -148°; N4-C5-N7-C8 -169°; C5-N7-C8-C9 78°", "relative_energy_kj_per_mol": 0.6}
{"conformer": "3", "shape": "C1-C2-C3-N4 -119°; C2-C3-N4-C5 -162°; C3-N4-C5-O6 13°; N4-C5-N7-C8 -13°; C5-N7-C8-C9 102°", "relative_energy_kj_per_mol": 2.4}
{"conformer": "4", "shape": "C1-C2-C3-N4 121°; C2-C3-N4-C5 148°; C3-N4-C5-O6 -7°; N4-C5-N7-C8 -166°; C5-N7-C8-C9 73°", "relative_energy_kj_per_mol": 3.3}
{"conformer": "5", "shape": "C1-C2-C3-N4 122°; C2-C3-N4-C5 163°; C3-N4-C5-O6 -12°; N4-C5-N7-C8 169°; C5-N7-C8-C9 168°", "relative_energy_kj_per_mol": 5.4}